# Geometry, computed (isolated molecules, Å, at the energy minimum)

23
C6H13O3P
C -1.694 -1.708 1.800
O -0.073 -0.635 -0.520
H -1.293 1.080 1.050
H 1.383 1.751 -0.174
C 0.730 -0.992 0.603
H -0.265 -0.872 -2.488
H 1.031 -2.042 0.519
C -0.777 0.934 1.997
H 0.053 1.638 2.064
H 1.006 -1.899 -1.733
C 1.056 1.287 -2.319
H 0.147 1.270 -2.927
O -0.007 2.968 -0.987
H 1.832 1.822 -2.868
H -2.126 -1.381 0.856
H 1.644 -0.391 0.630
O 1.552 -0.012 -2.078
P -0.162 -0.782 2.201
C 0.779 2.057 -1.046
H -2.417 -1.556 2.600
C 0.534 -0.916 -1.746
H -1.474 -2.774 1.748
H -1.461 1.152 2.817
SMILES: CP(C)COCOCC=O

28
C7H17O3P
C -1.942 2.843 1.753
H -0.900 -1.101 1.708
H 1.817 2.375 1.657
C -0.490 0.993 0.250
C 0.900 -2.751 -1.929
C 0.870 2.911 1.695
P -0.505 1.721 1.956
H -1.160 -3.010 -1.308
H -0.691 1.768 -0.491
H 2.820 -2.029 -2.587
O 2.553 -1.450 -0.675
H -2.842 2.243 1.624
H 1.815 -1.454 -0.057
H 0.746 3.483 0.774
H 0.676 -3.060 -2.953
H -1.825 3.501 0.891
C -0.381 -2.241 -1.307
H -0.752 -1.374 -1.860
O -0.109 -1.857 0.042
H 0.909 3.603 2.535
H 0.498 0.572 0.044
H 1.600 -0.772 -2.389
H -2.095 -1.826 0.574
H 1.257 -3.628 -1.388
C 1.998 -1.698 -1.955
C -1.191 -1.221 0.664
H -2.065 3.448 2.651
O -1.508 0.010 0.079
SMILES: CP(C)COCOCCCO

21
C5H12FO2P
H 1.459 3.104 1.330
C 1.681 -1.556 -0.264
H -0.497 -3.583 -0.949
H 2.122 -2.552 -0.272
H 1.240 -1.368 0.714
C 0.651 2.407 1.525
H -1.170 0.343 -1.855
C -1.240 1.511 0.495
H -1.103 -2.293 0.114
H 2.479 -0.838 -0.448
F 0.064 2.762 2.726
H 1.004 1.382 1.637
H -1.982 1.840 -0.232
C -0.857 -2.555 -0.913
O -0.256 2.529 0.496
O -0.717 0.265 0.164
H -1.756 -2.494 -1.525
H 0.431 0.956 -1.422
H -1.680 1.410 1.486
C -0.307 0.181 -1.198
P 0.434 -1.452 -1.607
SMILES: CP(C)COCOCF

29
C8H16O4S
H -2.592 1.343 -1.196
H 0.343 2.683 -3.057
O -0.088 -1.475 1.785
H 0.678 -3.261 1.055
H -1.851 1.314 1.182
H -1.986 -2.221 1.451
H -1.402 2.560 -3.343
C -0.677 0.881 -2.135
H -1.115 0.132 -2.791
C -0.600 2.339 -2.640
H 2.295 -0.971 2.756
C -1.472 -1.263 1.539
H 3.000 -2.588 2.408
H -1.817 -0.714 2.417
H 0.294 0.534 -1.782
H -1.638 3.649 -1.099
C -1.530 1.387 -0.951
O -1.715 -0.579 0.366
H 3.892 -1.107 1.959
H -0.222 0.830 0.645
S 2.167 -1.525 0.480
H -0.068 2.971 -0.616
C 0.544 -2.214 0.777
C -1.286 0.787 0.403
O 2.849 -2.450 -0.376
C 2.909 -1.556 2.078
C -0.966 2.801 -1.212
O 2.016 -0.154 0.088
H 0.037 -2.134 -0.187
SMILES: CS(=O)(=O)COCOCC1CCC1